**Calculated conformers (isolated molecules, atoms numbered as in the SMILES, hydrogens last, from a machine-learned potential, ±0.1 kcal/mol)**

**O=C(ONc1ncno1)c1c[nH]c(CN[C@H]2C[C@H]3CCCC[C@H]32)n1**

conformer: shape | relative energy (kcal/mol)
1: O1-C2-O3-N4 1°; C2-O3-N4-C5 -119°; O3-N4-C5-N6 156°; O1-C2-C10-C11 -1°; N12-C13-C14-N15 -28°; hydrogen bond N4-H···O1 1.98 Å | 0.00
2: O1-C2-O3-N4 -7°; C2-O3-N4-C5 -85°; O3-N4-C5-N6 -17°; O1-C2-C10-C11 170°; N12-C13-C14-N15 31° | 0.77
3: O1-C2-O3-N4 -3°; C2-O3-N4-C5 -107°; O3-N4-C5-N6 158°; O1-C2-C10-C11 174°; N12-C13-C14-N15 27°; hydrogen bond N4-H···O1 2.03 Å | 1.73
4: O1-C2-O3-N4 164°; C2-O3-N4-C5 -69°; O3-N4-C5-N6 -13°; O1-C2-C10-C11 -20°; N12-C13-C14-N15 -38°; hydrogen bond N4-H···N24 1.99 Å | 2.87
5: O1-C2-O3-N4 -1°; C2-O3-N4-C5 -94°; O3-N4-C5-N6 159°; O1-C2-C10-C11 1°; N12-C13-C14-N15 -28° | 3.70

**O=C(ONc1ncno1)c1c[nH]c(CN[C@H]2C[C@H]3CCCC[C@@H]32)n1**

1: O1-C2-O3-N4 -5°; C2-O3-N4-C5 -105°; O3-N4-C5-N6 158°; O1-C2-C10-C11 171°; N12-C13-C14-N15 -33° | 0.00
2: O1-C2-O3-N4 0°; C2-O3-N4-C5 -114°; O3-N4-C5-N6 157°; O1-C2-C10-C11 -1°; N12-C13-C14-N15 -32°; hydrogen bond N4-H···O1 1.99 Å | 0.05
3: O1-C2-O3-N4 6°; C2-O3-N4-C5 78°; O3-N4-C5-N6 19°; O1-C2-C10-C11 -176°; N12-C13-C14-N15 84°; C17 on C18 equatorial; C16 on C23 equatorial | 0.46
4: O1-C2-O3-N4 0°; C2-O3-N4-C5 -116°; O3-N4-C5-N6 154°; O1-C2-C10-C11 0°; N12-C13-C14-N15 -27°; hydrogen bond N4-H···O1 1.98 Å | 1.27
5: O1-C2-O3-N4 3°; C2-O3-N4-C5 -104°; O3-N4-C5-N6 -149°; O1-C2-C10-C11 0°; N12-C13-C14-N15 -33° | 1.88

**O=C(ONc1ncno1)c1c[nH]c(CN[C@H]2C[C@@H]3CCCC[C@H]32)n1**

1: O1-C2-O3-N4 3°; C2-O3-N4-C5 109°; O3-N4-C5-N6 -158°; O1-C2-C10-C11 -173°; N12-C13-C14-N15 -26°; C17 on C18 equatorial; C16 on C23 equatorial; hydrogen bond N4-H···O1 2.02 Å | 0.00
2: O1-C2-O3-N4 2°; C2-O3-N4-C5 99°; O3-N4-C5-N6 -159°; O1-C2-C10-C11 -2°; N12-C13-C14-N15 -30°; C17 on C18 equatorial; C16 on C23 equatorial | 0.31
3: O1-C2-O3-N4 8°; C2-O3-N4-C5 79°; O3-N4-C5-N6 19°; O1-C2-C10-C11 -169°; N12-C13-C14-N15 29°; C17 on C18 equatorial; C16 on C23 equatorial | 0.31
4: O1-C2-O3-N4 -1°; C2-O3-N4-C5 -114°; O3-N4-C5-N6 157°; O1-C2-C10-C11 174°; N12-C13-C14-N15 136°; C17 on C18 equatorial; C16 on C23 equatorial; hydrogen bond N4-H···O1 2.01 Å | 3.24